**Calculated electron affinities of radicals (gas phase, 298.15 K, ±3 kJ/mol)**

radical: anion; electron affinity (kJ/mol)
- [CH2]S(=O)c1cc(-c2ccc(C(F)(F)F)cc2)no1: [CH2-]S(=O)c1cc(-c2ccc(C(F)(F)F)cc2)no1; 245
- C=CC1C[C](C(F)(F)F)C(=O)O1: C=CC1C[C-](C(F)(F)F)C(=O)O1; 265